# Calculated bonds broken and formed (isolated molecules, 298.15 K, bond dissociation enthalpies in kcal/mol, ±0.6 kcal/mol)

CC(C)(C)c1ccc(CN)s1 + methane (C) → CCc1ccc(C(C)(C)C)s1 + ammonia (N); broken C-N in CC(C)(C)c1ccc(CN)s1 70.3, C-H in methane (C) 104.7; formed C-C in CCc1ccc(C(C)(C)C)s1 74.5, N-H in ammonia (N) 107.2; ΔH 175.0 - 181.7 = -6.7 kcal/mol

COC(=O)c1ccc(C(C)=O)nn1 + chloromethane (CCl) → COC(=O)c1ccc(C)nn1 + acetyl chloride (CC(=O)Cl); broken C-C in COC(=O)c1ccc(C(C)=O)nn1 95.3, C-Cl in chloromethane (CCl) 83.6; formed C-C in COC(=O)c1ccc(C)nn1 102.6, C-Cl in acetyl chloride (CC(=O)Cl) 84.2; ΔH 178.9 - 186.8 = -7.9 kcal/mol

NC(=O)c1ccc2cc(O)oc2c1 + chloromethane (CCl) → methanol (CO) + NC(=O)c1ccc2cc(Cl)oc2c1; broken O-C in NC(=O)c1ccc2cc(O)oc2c1 120.2, C-Cl in chloromethane (CCl) 83.6; formed O-C in methanol (CO) 91.8, C-Cl in NC(=O)c1ccc2cc(Cl)oc2c1 101.2; ΔH 203.8 - 193.0 = 10.8 kcal/mol